# Conformers, computed (gas phase, atoms numbered as in the SMILES, hydrogens last, machine-learned potential, ±0.1 kcal/mol)

## N[C@@](O)(Cc1ccco1)[C@@H]1CO1

conformer: shape, relative energy (kcal/mol)
- 1: H13-N1-C2-O3 -49°; N1-C2-O3-H15 -74°; N1-C2-C4-C5 70°; C2-C4-C5-C6 -66°; N1-C2-C10-C11 154°; hydrogen bond O3-H···O12 2.19 Å, 0.00
- 2: H13-N1-C2-O3 -59°; N1-C2-O3-H15 -73°; N1-C2-C4-C5 -61°; C2-C4-C5-C6 -92°; N1-C2-C10-C11 153°; hydrogen bond O3-H···O12 2.21 Å, 0.08
- 3: H13-N1-C2-O3 -56°; N1-C2-O3-H15 -74°; N1-C2-C4-C5 57°; C2-C4-C5-C6 88°; N1-C2-C10-C11 154°; hydrogen bond O3-H···O12 2.20 Å, 0.28
- 4: H13-N1-C2-O3 -79°; N1-C2-O3-H15 76°; N1-C2-C4-C5 -57°; C2-C4-C5-C6 112°; N1-C2-C10-C11 8°, 0.92
- 5: H13-N1-C2-O3 -64°; N1-C2-O3-H15 77°; N1-C2-C4-C5 -59°; C2-C4-C5-C6 108°; N1-C2-C10-C11 137°, 0.98

## N[C@@](O)(Cc1cccs1)C(F)(F)F

- 1: H14-N1-C2-O3 171°; N1-C2-O3-H16 -39°; N1-C2-C4-C5 -51°; C2-C4-C5-C6 -77°; N1-C2-C10-F11 63°, 0.00
- 2: H14-N1-C2-O3 -66°; N1-C2-O3-H16 178°; N1-C2-C4-C5 179°; C2-C4-C5-C6 -101°; N1-C2-C10-F11 47°, 0.22
- 3: H14-N1-C2-O3 59°; N1-C2-O3-H16 57°; N1-C2-C4-C5 -65°; C2-C4-C5-C6 93°; N1-C2-C10-F11 -63°, 0.75
- 4: H14-N1-C2-O3 178°; N1-C2-O3-H16 -47°; N1-C2-C4-C5 62°; C2-C4-C5-C6 100°; N1-C2-C10-F11 -171°, 0.98
- 5: H14-N1-C2-O3 71°; N1-C2-O3-H16 31°; N1-C2-C4-C5 -178°; C2-C4-C5-C6 65°; N1-C2-C10-F11 170°, 2.86

## N[C@@](O)(Cc1cccs1)C(F)F

- 1: H13-N1-C2-O3 -69°; N1-C2-O3-H15 -166°; N1-C2-C4-C5 -55°; C2-C4-C5-C6 106°; N1-C2-C10-F11 175°, 0.00
- 2: H13-N1-C2-O3 70°; N1-C2-O3-H15 33°; N1-C2-C4-C5 178°; C2-C4-C5-C6 68°; N1-C2-C10-F11 50°, 0.89
- 3: H13-N1-C2-O3 60°; N1-C2-O3-H15 57°; N1-C2-C4-C5 -68°; C2-C4-C5-C6 87°; N1-C2-C10-F11 51°, 0.90
- 4: H13-N1-C2-O3 167°; N1-C2-O3-H15 -47°; N1-C2-C4-C5 176°; C2-C4-C5-C6 -113°; N1-C2-C10-F11 -58°, 1.23
- 5: H13-N1-C2-O3 72°; N1-C2-O3-H15 33°; N1-C2-C4-C5 65°; C2-C4-C5-C6 90°; N1-C2-C10-F11 177°, 1.82